Bond dissociation enthalpies, computed (isolated molecules, 298.15 K, ±2 kJ/mol):

CC(C)(C)CNC(=O)NCO

| bond | radicals formed | bond dissociation enthalpy (kJ/mol) |
| --- | --- | --- |
| O-H | CC(C)(C)CNC(=O)NC[O] + [H] | 452 |
| N-H | CC(C)(C)CNC(=O)[N]CO + [H] | 434 |
| N-H | CC(C)(C)C[N]C(=O)NCO + [H] | 432 |
| C-H | [CH2]C(C)(C)CNC(=O)NCO + [H] | 426 |
| C-H | CC(C)(C)CNC(=O)N[CH]O + [H] | 404 |
| C-N | CC(C)(C)C[NH] + O=[C]NCO | 404 |
| C-N | CC(C)(C)CN[C]=O + [NH]CO | 402 |
| C-H | CC(C)(C)[CH]NC(=O)NCO + [H] | 399 |
| C-O | [CH2]NC(=O)NCC(C)(C)C + [OH] | 395 |
| C-N | CC(C)(C)CNC([NH])=O + [CH2]O | 392 |
| C-N | [CH2]C(C)(C)C + [NH]C(=O)NCO | 391 |
| C-C | [CH3] + C[C](C)CNC(=O)NCO | 368 |
| C-C | C[C](C)C + [CH2]NC(=O)NCO | 342 |

CC(C)(C)CNC(=O)NCS

| bond | radicals formed | bond dissociation enthalpy (kJ/mol) |
| --- | --- | --- |
| N-H | CC(C)(C)C[N]C(=O)NCS + [H] | 430 |
| C-H | [CH2]C(C)(C)CNC(=O)NCS + [H] | 429 |
| N-H | CC(C)(C)CNC(=O)[N]CS + [H] | 423 |
| C-H | CC(C)(C)[CH]NC(=O)NCS + [H] | 407 |
| C-N | CC(C)(C)C[NH] + O=[C]NCS | 401 |
| C-N | CC(C)(C)CN[C]=O + [NH]CS | 395 |
| C-N | [CH2]C(C)(C)C + [NH]C(=O)NCS | 390 |
| C-H | CC(C)(C)CNC(=O)N[CH]S + [H] | 389 |
| C-C | [CH3] + C[C](C)CNC(=O)NCS | 371 |
| S-H | CC(C)(C)CNC(=O)NC[S] + [H] | 371 |
| C-N | CC(C)(C)CNC([NH])=O + [CH2]S | 358 |
| C-C | C[C](C)C + [CH2]NC(=O)NCS | 342 |
| C-S | [CH2]NC(=O)NCC(C)(C)C + [SH] | 293 |